## Conformers of NC/C=C\C=N\C(=O)O (computed, gas phase, atoms numbered as in the SMILES, hydrogens last, ±0.1 kcal/mol)

conformer: shape | ΔE (kcal/mol)
1: H10-N1-C2-C3 172°; N1-C2-C3-C4 125°; C3-C4-C5-N6 179°; C5-N6-C7-O8 1°; N6-C7-O9-H17 0° | 0.00
2: H10-N1-C2-C3 172°; N1-C2-C3-C4 124°; C3-C4-C5-N6 179°; C5-N6-C7-O8 1°; N6-C7-O9-H17 180° | 0.25
3: H10-N1-C2-C3 57°; N1-C2-C3-C4 60°; C3-C4-C5-N6 -179°; C5-N6-C7-O8 41°; N6-C7-O9-H17 -179° | 1.38
4: H10-N1-C2-C3 -67°; N1-C2-C3-C4 -137°; C3-C4-C5-N6 -179°; C5-N6-C7-O8 -7°; N6-C7-O9-H17 0° | 1.42
5: H10-N1-C2-C3 -177°; N1-C2-C3-C4 135°; C3-C4-C5-N6 179°; C5-N6-C7-O8 32°; N6-C7-O9-H17 -179° | 1.47